**Bond dissociation enthalpies of CN=NCC(F)F (computed, isolated molecules, 298.15 K, ±1.8 kJ/mol)**

bond: radicals formed | bond dissociation enthalpy (kJ/mol)
- C-N: CN=[N] + [CH2]C(F)F | 227
- C-N: methyl radical, [CH3] + [N]=NCC(F)F | 231
- C-C: [CH2]N=NC + F[CH]F | 343
- C-H: CN=N[CH]C(F)F + hydrogen atom, [H] | 372
- C-H: [CH2]N=NCC(F)F + hydrogen atom, [H] | 372
- C-H: CN=NC[C](F)F + hydrogen atom, [H] | 426
- C-F: CN=NC[CH]F + fluorine atom, [F] | 504